Geometry, calculated (gas phase, Å, at the energy minimum)

40
C15H21NO2S
C 2.897 0.392 1.525
C 0.534 2.735 -0.487
H -0.997 -5.065 -1.581
H 2.437 -1.653 2.066
H 1.759 -1.376 -0.243
C -2.544 -1.607 -1.245
C 1.287 1.440 -0.152
C 1.915 -0.737 1.786
O -1.100 0.764 -2.206
H -1.571 -0.280 0.888
H -2.112 1.787 -0.366
H 3.586 0.099 0.728
H -2.320 2.061 1.358
C -0.868 0.556 0.898
C 0.336 0.222 0.005
H 0.461 -3.050 -1.827
H 1.977 1.209 -0.969
H 0.120 2.675 -1.492
H -3.027 -0.643 -1.183
H 2.823 2.465 0.914
C 2.135 1.640 1.111
O 0.962 -0.601 -2.429
H 3.497 0.594 2.413
H -1.114 3.939 0.196
C -3.267 -2.790 -1.129
H -4.333 -2.760 -0.948
H -0.483 0.607 1.919
N -2.723 -4.004 -1.237
H 1.502 1.957 1.943
C -0.593 3.031 0.500
H 1.270 -0.475 2.628
H 1.256 3.554 -0.484
C 1.085 -1.016 0.537
C -1.179 -1.705 -1.477
C -0.592 -2.955 -1.609
S -0.207 -0.230 -1.681
C -1.579 1.871 0.580
H -0.181 3.228 1.493
H 0.363 -1.809 0.740
C -1.412 -4.071 -1.480
SMILES: O=S(=O)(c1ccncc1)[C@@]12CCCC[C@@H]1CCCC2

22
C6H13NO2
O -0.933 0.813 0.443
H 1.469 -0.267 0.798
N -0.860 -1.010 1.818
H -1.067 -1.977 -1.443
H -2.876 -1.790 0.291
C 2.919 0.698 -1.074
C 0.148 1.373 1.192
H 2.256 1.190 1.432
H 0.001 1.176 2.252
H -3.182 -0.130 -0.220
H 2.856 -0.394 -1.097
C 1.479 0.825 0.749
H 0.102 2.440 0.993
C -1.357 -0.409 0.814
H 3.050 1.071 -2.086
C -1.826 -1.199 -1.510
C -2.414 -0.899 -0.133
H -2.603 -1.542 -2.191
O 1.735 1.263 -0.566
H -1.365 -0.308 -1.929
H 3.787 0.983 -0.470
H -1.319 -1.905 1.938
SMILES: CCC(=N)OCCOC

18
C6H9ClO2
C 0.614 1.641 -0.597
H -2.238 -1.638 -1.252
H 0.552 0.009 2.292
O -0.442 0.701 -0.761
H -1.400 -0.050 0.893
H 1.607 -0.402 0.937
H -0.794 -1.387 -2.204
H 1.939 2.009 1.103
C 0.945 1.637 0.882
C -0.457 -0.196 0.356
O 0.160 -2.483 0.519
C -0.432 -1.642 -0.121
C -1.202 -1.956 -1.370
H -1.155 -3.021 -1.570
H 0.280 2.607 -0.966
C 0.731 0.176 1.235
Cl -0.205 2.675 1.783
H 1.497 1.320 -1.160
SMILES: CC(=O)[C@H]1C[C@H](Cl)CO1

18
C6H9ClO2
C -0.613 2.332 0.226
H -0.562 -0.875 -2.348
H -1.349 1.880 -0.437
H 1.904 0.417 0.502
C 0.503 -1.228 0.768
C 0.153 -1.030 -1.545
H -1.083 3.050 0.889
C 0.049 1.264 1.044
H 0.071 -1.239 1.764
H 0.124 2.821 -0.411
C 0.852 0.191 0.309
O 0.015 1.236 2.254
O 0.617 0.236 -1.098
H 1.391 -1.860 0.757
H -0.520 -2.778 -0.412
H 0.989 -1.634 -1.912
C -0.442 -1.699 -0.324
Cl -2.099 -1.085 -0.023
SMILES: CC(=O)[C@H]1C[C@@H](Cl)CO1